Electron affinities of radicals, computed (isolated molecules, 298.15 K, from a machine-learned potential, ±2 kJ/mol)

radical	anion	electron affinity (kJ/mol)
C=CN1CC(C[NH])CC1=O	C=CN1CC(C[NH-])CC1=O	126
C=CN1CC(C2CC2)[CH]C1=O	C=CN1CC(C2CC2)[CH-]C1=O	178
C=CN1CC(CN)[CH]C1=O	C=CN1CC(CN)[CH-]C1=O	192